## Computed conformers (isolated molecules, atoms numbered as in the SMILES, hydrogens last, ±0.004 eV)

### Cn1cc(C(=O)[C@@]23CC[C@@H](C(F)(F)F)[C@@H]2C[C@H]3CCO)cn1

conformer: shape, relative energy (eV)
1: C3-C4-C5-O6 6°; C4-C5-C7-C8 55°; C9-C10-C11-F12 61°; C16-C17-C18-C19 -79°; C17-C18-C19-O20 62°, 0.000
2: C3-C4-C5-O6 -175°; C4-C5-C7-C8 53°; C9-C10-C11-F12 -63°; C16-C17-C18-C19 -66°; C17-C18-C19-O20 -64°, 0.028
3: C3-C4-C5-O6 2°; C4-C5-C7-C8 66°; C9-C10-C11-F12 61°; C16-C17-C18-C19 -82°; C17-C18-C19-O20 63°, 0.043
4: C3-C4-C5-O6 4°; C4-C5-C7-C8 52°; C9-C10-C11-F12 58°; C16-C17-C18-C19 -66°; C17-C18-C19-O20 -179°, 0.044
5: C3-C4-C5-O6 -173°; C4-C5-C7-C8 52°; C9-C10-C11-F12 61°; C16-C17-C18-C19 -79°; C17-C18-C19-O20 60°, 0.045

### Cn1cc(C(=O)[C@@]23CC[C@@H](C(F)(F)F)[C@H]2C[C@@H]3CCO)cn1

1: C3-C4-C5-O6 8°; C4-C5-C7-C8 63°; C9-C10-C11-F12 157°; C16-C17-C18-C19 177°; C17-C18-C19-O20 71°, 0.000
2: C3-C4-C5-O6 -163°; C4-C5-C7-C8 67°; C9-C10-C11-F12 -91°; C16-C17-C18-C19 -167°; C17-C18-C19-O20 -57°, 0.015
3: C3-C4-C5-O6 8°; C4-C5-C7-C8 63°; C9-C10-C11-F12 155°; C16-C17-C18-C19 177°; C17-C18-C19-O20 67°, 0.022
4: C3-C4-C5-O6 -170°; C4-C5-C7-C8 64°; C9-C10-C11-F12 -86°; C16-C17-C18-C19 177°; C17-C18-C19-O20 69°, 0.024
5: C3-C4-C5-O6 9°; C4-C5-C7-C8 63°; C9-C10-C11-F12 156°; C16-C17-C18-C19 76°; C17-C18-C19-O20 -177°, 0.065

### Cn1cc(C(=O)[C@@]23CC[C@@H](C(F)(F)F)[C@H]2C[C@H]3CCO)cn1

1: C3-C4-C5-O6 11°; C4-C5-C7-C8 58°; C9-C10-C11-F12 -84°; C16-C17-C18-C19 -68°; C17-C18-C19-O20 -60°, 0.000
2: C3-C4-C5-O6 10°; C4-C5-C7-C8 57°; C9-C10-C11-F12 159°; C16-C17-C18-C19 -76°; C17-C18-C19-O20 63°, 0.039
3: C3-C4-C5-O6 -167°; C4-C5-C7-C8 58°; C9-C10-C11-F12 -83°; C16-C17-C18-C19 -67°; C17-C18-C19-O20 -60°, 0.048
4: C3-C4-C5-O6 -161°; C4-C5-C7-C8 53°; C9-C10-C11-F12 -83°; C16-C17-C18-C19 -149°; C17-C18-C19-O20 -58°, 0.050
5: C3-C4-C5-O6 -174°; C4-C5-C7-C8 56°; C9-C10-C11-F12 37°; C16-C17-C18-C19 -174°; C17-C18-C19-O20 -169°, 0.078

### CS(=O)(=O)c1nnc(Sc2nc(C#Cn3cnnc3)cs2)s1

1: C1-S2-C5-N6 23°; N7-C8-S9-C10 175°; C8-S9-C10-N11 7°, 0.000
2: C1-S2-C5-N6 -13°; N7-C8-S9-C10 167°; C8-S9-C10-N11 76°, 0.048
3: C1-S2-C5-N6 37°; N7-C8-S9-C10 -9°; C8-S9-C10-N11 -93°, 0.072
4: C1-S2-C5-N6 1°; N7-C8-S9-C10 -111°; C8-S9-C10-N11 4°, 0.084
5: C1-S2-C5-N6 1°; N7-C8-S9-C10 105°; C8-S9-C10-N11 3°, 0.086

### CO[C@@H]1CCCOC1

1: C1-O2-C3-C4 -76°; O2 on C3 equatorial, 0.000
2: C1-O2-C3-C4 -177°; O2 on C3 axial, 0.027
3: C1-O2-C3-C4 68°; O2 on C3 equatorial, 0.119
4: C1-O2-C3-C4 60°; O2 on C3 axial, 0.175
5: C1-O2-C3-C4 -69°, 0.189

### NS(=O)(=O)[C@@]1(Cl)[C@H](C(F)(F)F)[C@@]2(Br)CC(F)(F)[C@H]21

1: H19-N1-S2-O3 -7°; N1-S2-C5-Cl6 70°; C5-C7-C8-F9 64°, 0.000
2: H19-N1-S2-O3 179°; N1-S2-C5-Cl6 -41°; C5-C7-C8-F9 -61°, 0.034
3: H19-N1-S2-O3 129°; N1-S2-C5-Cl6 -43°; C5-C7-C8-F9 -179°, 0.086
4: H19-N1-S2-O3 -123°; N1-S2-C5-Cl6 -154°; C5-C7-C8-F9 64°, 0.132